Effects of one substituent, calculated (gas phase, 298.15 K, machine-learned potential, ±3 kJ/mol)

Addition of hydrogen cyanide to the carbonyl group with C#N:

substituent	molecule	product	reaction enthalpy (kJ/mol)
phenyl	O=C(Cc1ccccc1)CP(=O)(O)O	N#CC(O)(Cc1ccccc1)CP(=O)(O)O	-55.8
H	CC(=O)CP(=O)(O)O	CC(O)(C#N)CP(=O)(O)O	-52.2
trifluoromethyl	O=C(CC(F)(F)F)CP(=O)(O)O	N#CC(O)(CC(F)(F)F)CP(=O)(O)O	-50.9
methylthio	CSCC(=O)CP(=O)(O)O	CSCC(O)(C#N)CP(=O)(O)O	-49.6
isopropyl	CC(C)CC(=O)CP(=O)(O)O	CC(C)CC(O)(C#N)CP(=O)(O)O	-47.2
tert-butyl	CC(C)(C)CC(=O)CP(=O)(O)O	CC(C)(C)CC(O)(C#N)CP(=O)(O)O	-42.4
acetamido	CC(=O)NCC(=O)CP(=O)(O)O	CC(=O)NCC(O)(C#N)CP(=O)(O)O	-42.1

Bond dissociation enthalpy:

substituent	molecule	product	bond dissociation enthalpy (kJ/mol)
formyl	O=CC(O)C(=O)OCC(F)(F)F	O=[C]C(O)C=O + [O]CC(F)(F)F	411.5
acetoxy	CC(=O)OC(O)C(=O)OCC(F)(F)F	CC(=O)OC(O)[C]=O + [O]CC(F)(F)F	417.3
dimethylamino	CN(C)C(O)C(=O)OCC(F)(F)F	CN(C)C(O)[C]=O + [O]CC(F)(F)F	419.1
aminomethyl	NCC(O)C(=O)OCC(F)(F)F	NCC(O)[C]=O + [O]CC(F)(F)F	422.1
cyclopropyl	O=C(OCC(F)(F)F)C(O)C1CC1	O=[C]C(O)C1CC1 + [O]CC(F)(F)F	422.2
cyano	N#CC(O)C(=O)OCC(F)(F)F	N#CC(O)[C]=O + [O]CC(F)(F)F	422.9
methylsulfonyl	CS(=O)(=O)C(O)C(=O)OCC(F)(F)F	CS(=O)(=O)C(O)[C]=O + [O]CC(F)(F)F	423.7
benzyl	O=C(OCC(F)(F)F)C(O)Cc1ccccc1	O=[C]C(O)Cc1ccccc1 + [O]CC(F)(F)F	426.9